Reaction enthalpies from bond strengths (computed, gas phase, 298.15 K, bond dissociation enthalpies in kcal/mol, ±0.5 kcal/mol):

COC(=O)C(=O)CS + water, O -> O=C(O)C(=O)CS + methanol, CO: ΔH 3.3 kcal/mol
  broken: C-O in COC(=O)C(=O)CS 98.3, O-H in water, O 118.6
  formed: C-O in O=C(O)C(=O)CS 108.9, O-H in methanol, CO 104.7